A distorted molecule: computed positions (Å) and forces (eV/Å, ±0.009); atoms in the order of the SMILES, hydrogens last

**C=C[C@@H](OC/C=C\CN)C(F)(F)F**

Energy above the relaxed shape: 0.722 eV

C1: at (2.372, -0.219, -0.021); force (0.007, 0.001, -0.013)
C2: at (1.742, -0.162, -1.193); force (-0.044, 0.094, 0.092)
C3: at (0.312, -0.577, -1.357); force (0.703, 0.231, 0.098)
O4: at (-0.482, 0.477, -1.862); force (-0.067, -0.026, 0.011)
C5: at (-0.843, 1.425, -0.858); force (0.014, 0.004, -0.032)
C6: at (-1.868, 0.852, 0.068); force (-0.014, -0.006, 0.015)
C7: at (-1.716, 0.600, 1.371); force (0.036, 0.011, -0.006)
C8: at (-0.502, 0.851, 2.211); force (-0.029, 0.011, -0.014)
N9: at (0.054, -0.433, 2.660); force (-0.014, -0.003, -0.023)
C10: at (0.167, -1.710, -2.357); force (7.791, 2.770, 1.188)
F11: at (0.864, -2.777, -1.953); force (1.030, -0.505, 0.316)
F12: at (0.612, -1.373, -3.569); force (0.890, 0.385, -0.714)
F13: at (-0.953, -2.043, -2.470); force (-10.324, -2.931, -0.980)
H14: at (3.401, 0.096, 0.074); force (0.026, -0.006, 0.010)
H15: at (1.866, -0.591, 0.862); force (0.004, 0.007, -0.007)
H16: at (2.233, 0.214, -2.083); force (-0.013, -0.011, 0.014)
H17: at (-0.081, -0.952, -0.407); force (0.000, -0.008, 0.003)
H18: at (-1.256, 2.267, -1.410); force (-0.001, 0.005, 0.007)
H19: at (0.048, 1.768, -0.329); force (-0.005, -0.012, -0.009)
H20: at (-2.808, 0.585, -0.402); force (0.007, 0.006, -0.001)
H21: at (-2.551, 0.149, 1.898); force (-0.020, -0.006, 0.010)
H22: at (-0.788, 1.504, 3.043); force (0.004, -0.002, -0.002)
H23: at (0.267, 1.371, 1.643); force (0.002, -0.008, 0.006)
H24: at (0.738, -0.278, 3.389); force (0.021, 0.003, 0.019)
H25: at (-0.677, -1.000, 3.070); force (-0.008, -0.003, 0.012)